Effects of one substituent, calculated (gas phase, 298.15 K, ±2 kJ/mol)

Deprotonation enthalpy

| substituent | molecule | product | deprotonation enthalpy (kJ/mol) |
| --- | --- | --- | --- |
| nitro | CN(C)CCCC[N+](=O)[O-] | CN(C)CCC[CH-][N+](=O)[O-] | 1484.7 |
| formyl | CN(C)CCCCC=O | CN(C)CCC[CH-]C=O | 1522.3 |
| acetyl | CC(=O)CCCCN(C)C | CC(=O)[CH-]CCCN(C)C | 1525.7 |
| carboxy | CN(C)CCCCC(=O)O | CN(C)CCC[CH-]C(=O)O | 1538.2 |
| methylsulfonyl | CN(C)CCCCS(C)(=O)=O | CN(C)CCC[CH-]S(C)(=O)=O | 1542.8 |
| methoxycarbonyl | COC(=O)CCCCN(C)C | COC(=O)[CH-]CCCN(C)C | 1550.1 |
| cyano | CN(C)CCCCC#N | CN(C)CCC[CH-]C#N | 1569.7 |
| carbamoyl | CN(C)CCCCC(N)=O | CN(C)CCC[CH-]C(N)=O | 1570.0 |

Proton affinity

| substituent | molecule | product | proton affinity (kJ/mol) |
| --- | --- | --- | --- |
| chloro | Sc1ccnc(Cl)n1 | Sc1ccnc(Cl)[nH+]1 | 865.8 |
| H | Sc1ccncn1 | Sc1ccnc[nH+]1 | 882.6 |
| carboxy | O=C(O)c1nccc(S)n1 | O=C(O)c1nccc(S)[nH+]1 | 883.5 |
| ethynyl | C#Cc1nccc(S)n1 | C#Cc1nccc(S)[nH+]1 | 890.1 |
| methyl | Cc1nccc(S)n1 | Cc1nccc(S)[nH+]1 | 903.2 |
| methylthio | CSc1nccc(S)n1 | CSc1nccc(S)[nH+]1 | 906.2 |
| methoxycarbonyl | COC(=O)c1nccc(S)n1 | COC(=O)c1nccc(S)[nH+]1 | 909.3 |
| dimethylphosphino | CP(C)c1nccc(S)n1 | CP(C)c1nccc(S)[nH+]1 | 912.1 |
| phenoxy | Sc1ccnc(Oc2ccccc2)n1 | Sc1ccnc(Oc2ccccc2)[nH+]1 | 912.4 |
| isopropyl | CC(C)c1nccc(S)n1 | CC(C)c1nccc(S)[nH+]1 | 912.9 |
| phenyl | Sc1ccnc(-c2ccccc2)n1 | Sc1ccnc(-c2ccccc2)[nH+]1 | 913.1 |
| carbamoyl | NC(=O)c1nccc(S)n1 | NC(=O)c1nccc(S)[nH+]1 | 915.8 |
| 4-methylphenyl | Cc1ccc(-c2nccc(S)n2)cc1 | Cc1ccc(-c2nccc(S)[nH+]2)cc1 | 921.3 |
| dimethylamino | CN(C)c1nccc(S)n1 | CN(C)c1nccc(S)[nH+]1 | 935.5 |
| aminomethyl | NCc1nccc(S)n1 | NCc1nccc(S)[nH+]1 | 940.2 |